# Ag6 clusters (±0.05 eV), computed

| isomer | shape | neighbours per atom | mean bond (Å) | relative energy (eV) |
| --- | --- | --- | --- | --- |
| A | flat | 3.0 | 2.69 | 0.0 |
| B | flattened | 3.3 | 2.72 | 0.2 |
| C | flat | 3.0 | 2.69 | 0.3 |
| D | flattened | 3.0 | 2.69 | 0.3 |
| E | compact | 4.0 | 2.76 | 0.5 |
| F | compact | 3.7 | 2.73 | 0.6 |
| G | flat | 3.0 | 2.70 | 1.2 |
| H | flat | 2.7 | 2.70 | 1.7 |

Isomer A (Å):
6
Ag6
Ag      0.430      0.213      0.836
Ag      1.920      2.231      1.975
Ag      1.209      4.747      1.532
Ag     -1.665      0.863     -0.652
Ag     -0.263      2.845      0.414
Ag      2.551     -0.319      2.337

Isomer B (Å):
Ag (-1.86, 2.36, -3.27); Ag (-0.65, 3.58, -1.09); Ag (0.69, 1.92, -2.68); Ag (-0.70, -0.14, -3.62); Ag (1.23, -0.47, -1.65); Ag (1.26, 1.83, -0.08)

Isomer C (Å):
Ag (-2.14, 0.07, 0.40); Ag (-0.62, 2.34, 0.54); Ag (-1.01, -2.35, 0.04); Ag (0.47, -0.18, 0.17); Ag (3.07, -0.56, -0.08); Ag (2.06, 1.92, 0.27)

# K12 clusters (±0.05 eV)

| isomer | shape | neighbours per atom | mean bond (Å) | relative energy (eV) |
| --- | --- | --- | --- | --- |
| A | compact | 5.7 | 4.54 | 0.0 |
| B | compact | 5.3 | 4.50 | 0.0 |
| C | compact | 5.2 | 4.49 | 0.1 |

Isomer A (Å):
K (1.60, 2.12, 1.78); K (4.16, -4.59, -0.48); K (3.00, -0.43, -1.81); K (-1.38, 0.22, -1.30); K (-2.06, 0.31, 3.33); K (1.27, -2.31, 1.97); K (-2.96, -3.41, 0.70); K (0.29, -6.54, 1.12); K (-2.43, 4.10, 0.75); K (0.23, -3.82, -2.36); K (-5.39, 0.86, 0.45); K (0.83, 3.95, -2.20)

Isomer B (Å):
12
K12
K       0.565     -5.186      0.140
K       0.295     -1.258     -1.822
K       3.455     -2.278      1.641
K      -3.097      1.374     -0.348
K      -3.362      0.227      3.976
K       0.615      1.097      2.036
K      -0.261     -2.955      4.062
K       4.211     -3.162     -2.756
K       2.912      0.663     -5.198
K       4.220      0.974     -1.091
K      -3.050     -2.836      0.775
K       0.663      3.130     -2.319

Isomer C (Å):
atom,x,y,z
K,-1.440,4.129,-0.797
K,0.276,1.950,2.626
K,3.134,4.676,0.985
K,3.835,-0.065,1.273
K,0.038,-2.563,2.145
K,-3.190,0.265,0.858
K,3.958,-4.698,1.375
K,-2.709,-3.850,-1.254
K,1.635,-2.578,-1.896
K,-1.605,0.249,-3.115
K,0.401,-6.654,-0.035
K,2.159,1.940,-2.161

# Zn clusters, the lowest found of each size (errors not measured)

Zn4: shape round; energy per atom above Zn13 5.6 kcal/mol. Zn6: shape compact; energy per atom above Zn13 5.6 kcal/mol. Zn7: shape long; energy per atom above Zn13 4.7 kcal/mol. Zn8: shape compact; energy per atom above Zn13 3.9 kcal/mol. Zn9: shape round; energy per atom above Zn13 1.8 kcal/mol. Zn10: shape round; energy per atom above Zn13 0.4 kcal/mol. Zn11: shape compact; energy per atom above Zn13 0.6 kcal/mol. Zn12: shape compact; energy per atom above Zn13 0.3 kcal/mol. Zn13: shape compact; energy per atom above Zn13 0.0 kcal/mol.